Enthalpies of isomers, computed (gas phase, 298.15 K)

C15H12ClFO (±0.3 kcal/mol):

isomer: enthalpy above the lowest of these (kcal/mol)
O[C@@H](/C=C/c1ccc(F)cc1)c1ccc(Cl)cc1: 0.0
O[C@@H](/C=C\c1ccc(F)cc1)c1ccc(Cl)cc1: 2.8

C12H10O (±0.6 kcal/mol):

C1=C[C@@H]2C(=C1)C=C[C@H]2c1ccco1: 0.0
C#C[C@H]1C=C[C@@H](c2ccco2)C=C1: 27.3
C#C[C@H]1[C@@H]2[C@@H](Oc3ccccc3)[C@H]12: 50.7
C#C[C@@H]1C=C1c1ccc(OC)cc1: 51.5